Computed bond dissociation enthalpy by substituent (isolated molecules, 298.15 K, machine-learned potential, ±2 kJ/mol)

substituent	molecule	product	bond dissociation enthalpy (kJ/mol)
phenyl	NCc1ccc(-c2ccccc2)o1	NCc1c[c]c(-c2ccccc2)o1 + [H]	499.4
tert-butyl	CC(C)(C)c1ccc(CN)o1	CC(C)(C)c1[c]cc(CN)o1 + [H]	499.5
cyclopropyl	NCc1ccc(C2CC2)o1	NCc1c[c]c(C2CC2)o1 + [H]	500.1
ethyl	CCc1ccc(CN)o1	CCc1[c]cc(CN)o1 + [H]	500.2
isopropyl	CC(C)c1ccc(CN)o1	CC(C)c1[c]cc(CN)o1 + [H]	500.3
aminomethyl	NCc1ccc(CN)o1	NCc1[c]cc(CN)o1 + [H]	500.4
methyl	Cc1ccc(CN)o1	Cc1[c]cc(CN)o1 + [H]	500.4
H	2-aminomethylfuran, NCc1ccco1	NCc1c[c]co1 + [H]	500.9
vinyl	C=Cc1ccc(CN)o1	C=Cc1[c]cc(CN)o1 + [H]	500.9
hydroxymethyl	NCc1ccc(CO)o1	NCc1c[c]c(CO)o1 + [H]	501.4
methylthio	CSc1ccc(CN)o1	CSc1[c]cc(CN)o1 + [H]	501.9
benzyl	NCc1ccc(Cc2ccccc2)o1	NCc1c[c]c(Cc2ccccc2)o1 + [H]	502.2
mercapto	NCc1ccc(S)o1	NCc1c[c]c(S)o1 + [H]	502.5
dimethylamino	CN(C)c1ccc(CN)o1	CN(C)c1[c]cc(CN)o1 + [H]	502.5
formyl	NCc1ccc(C=O)o1	NCc1c[c]c(C=O)o1 + [H]	502.6
ethynyl	C#Cc1ccc(CN)o1	C#Cc1[c]cc(CN)o1 + [H]	503.1
acetyl	CC(=O)c1ccc(CN)o1	CC(=O)c1[c]cc(CN)o1 + [H]	503.1
amino	NCc1ccc(N)o1	NCc1c[c]c(N)o1 + [H]	503.5
methoxycarbonyl	COC(=O)c1ccc(CN)o1	COC(=O)c1[c]cc(CN)o1 + [H]	503.7
carboxy	NCc1ccc(C(=O)O)o1	NCc1c[c]c(C(=O)O)o1 + [H]	504.3
methoxy	COc1ccc(CN)o1	COc1[c]cc(CN)o1 + [H]	504.7
cyano	N#Cc1ccc(CN)o1	N#Cc1[c]cc(CN)o1 + [H]	505.2
bromo	NCc1ccc(Br)o1	NCc1c[c]c(Br)o1 + [H]	505.8
trifluoromethyl	NCc1ccc(C(F)(F)F)o1	NCc1c[c]c(C(F)(F)F)o1 + [H]	505.8
acetoxy	CC(=O)Oc1ccc(CN)o1	CC(=O)Oc1[c]cc(CN)o1 + [H]	505.9
chloro	NCc1ccc(Cl)o1	NCc1c[c]c(Cl)o1 + [H]	506.3
carbamoyl	NCc1ccc(C(N)=O)o1	NCc1c[c]c(C(N)=O)o1 + [H]	506.6
hydroxy	NCc1ccc(O)o1	NCc1c[c]c(O)o1 + [H]	507.5
methylsulfonyl	CS(=O)(=O)c1ccc(CN)o1	CS(=O)(=O)c1[c]cc(CN)o1 + [H]	508.1
acetamido	CC(=O)Nc1ccc(CN)o1	CC(=O)Nc1[c]cc(CN)o1 + [H]	508.4
fluoro	NCc1ccc(F)o1	NCc1c[c]c(F)o1 + [H]	509.3
nitro	NCc1ccc([N+](=O)[O-])o1	NCc1c[c]c([N+](=O)[O-])o1 + [H]	509.6

substituent	molecule	product	bond dissociation enthalpy (kJ/mol)
trimethylsilyl	CCC(C)[Si](C)(C)C	C[CH]C(C)[Si](C)(C)C + [H]	401.1
silyl	CCC(C)[SiH3]	C[CH]C(C)[SiH3] + [H]	401.4
dihydroxyboryl	CCC(C)B(O)O	C[CH]C(C)B(O)O + [H]	405.7
methylthio	CCC(C)SC	C[CH]C(C)SC + [H]	406.8
tert-butyl	CCC(C)C(C)(C)C	C[CH]C(C)C(C)(C)C + [H]	406.8
chloro	CCC(C)Cl	C[CH]C(C)Cl + [H]	409.2
ethyl	CCC(C)CC	C[CH]C(C)CC + [H]	410.8
hydroxymethyl	CCC(C)CO	C[CH]C(C)CO + [H]	410.9
dimethylamino	CCC(C)N(C)C	C[CH]C(C)N(C)C + [H]	411.2
acetyl	CCC(C)C(C)=O	C[CH]C(C)C(C)=O + [H]	411.7
2-hydroxyethyl	CCC(C)CCO	C[CH]C(C)CCO + [H]	412.1
aminomethyl	CCC(C)CN	C[CH]C(C)CN + [H]	412.3
isopropenyl	C=C(C)C(C)CC	C=C(C)C(C)[CH]C + [H]	412.6
methoxymethyl	CCC(C)COC	C[CH]C(C)COC + [H]	412.7
cyclopropyl	CCC(C)C1CC1	C[CH]C(C)C1CC1 + [H]	413.4
allyl	C=CCC(C)CC	C=CCC(C)[CH]C + [H]	413.5
4-fluorophenyl	CCC(C)c1ccc(F)cc1	C[CH]C(C)c1ccc(F)cc1 + [H]	413.6
4-methoxyphenyl	CCC(C)c1ccc(OC)cc1	C[CH]C(C)c1ccc(OC)cc1 + [H]	413.7
4-methylphenyl	CCC(C)c1ccc(C)cc1	C[CH]C(C)c1ccc(C)cc1 + [H]	413.7
fluoromethyl	CCC(C)CF	C[CH]C(C)CF + [H]	413.7
4-chlorophenyl	CCC(C)c1ccc(Cl)cc1	C[CH]C(C)c1ccc(Cl)cc1 + [H]	413.7
4-cyanophenyl	CCC(C)c1ccc(C#N)cc1	C[CH]C(C)c1ccc(C#N)cc1 + [H]	413.7
phenyl	CCC(C)c1ccccc1	C[CH]C(C)c1ccccc1 + [H]	413.8
4-nitrophenyl	CCC(C)c1ccc([N+](=O)[O-])cc1	C[CH]C(C)c1ccc([N+](=O)[O-])cc1 + [H]	413.8
methoxy	CCC(C)OC	C[CH]C(C)OC + [H]	414.2
chloromethyl	CCC(C)CCl	C[CH]C(C)CCl + [H]	414.2
trifluoromethyl	CCC(C)C(F)(F)F	C[CH]C(C)C(F)(F)F + [H]	414.3
propargyl	C#CCC(C)CC	C#CCC(C)[CH]C + [H]	414.4
4-(trifluoromethyl)phenyl	CCC(C)c1ccc(C(F)(F)F)cc1	C[CH]C(C)c1ccc(C(F)(F)F)cc1 + [H]	414.6
amino	CCC(C)N	C[CH]C(C)N + [H]	414.9
cyanomethyl	CCC(C)CC#N	C[CH]C(C)CC#N + [H]	415.0
acetamido	CCC(C)NC(C)=O	C[CH]C(C)NC(C)=O + [H]	415.1
difluoromethyl	CCC(C)C(F)F	C[CH]C(C)C(F)F + [H]	415.1
carbamoyl	CCC(C)C(N)=O	C[CH]C(C)C(N)=O + [H]	415.6
carboxy	CCC(C)C(=O)O	C[CH]C(C)C(=O)O + [H]	416.6
2-furyl	CCC(C)c1ccco1	C[CH]C(C)c1ccco1 + [H]	416.7
fluoro	CCC(C)F	C[CH]C(C)F + [H]	417.5
acetoxy	CCC(C)OC(C)=O	C[CH]C(C)OC(C)=O + [H]	417.8
propynyl	CC#CC(C)CC	CC#CC(C)[CH]C + [H]	418.3
ethynyl	C#CC(C)CC	C#CC(C)[CH]C + [H]	418.5

substituent	molecule	product	bond dissociation enthalpy (kJ/mol)
dimethylamino	CN(C)c1cncc(Cc2ccccc2)c1	CN(C)c1[c]ncc(Cc2ccccc2)c1 + [H]	436.6
carbamoyl	NC(=O)c1cncc(Cc2ccccc2)c1	NC(=O)c1[c]ncc(Cc2ccccc2)c1 + [H]	438.3
tert-butyl	CC(C)(C)c1cncc(Cc2ccccc2)c1	CC(C)(C)c1[c]ncc(Cc2ccccc2)c1 + [H]	441.4
acetamido	CC(=O)Nc1cncc(Cc2ccccc2)c1	CC(=O)Nc1[c]ncc(Cc2ccccc2)c1 + [H]	443.1
methoxy	COc1cncc(Cc2ccccc2)c1	COc1[c]ncc(Cc2ccccc2)c1 + [H]	443.6
hydroxy	Oc1cncc(Cc2ccccc2)c1	Oc1[c]ncc(Cc2ccccc2)c1 + [H]	444.1
acetyl	CC(=O)c1cncc(Cc2ccccc2)c1	CC(=O)c1[c]ncc(Cc2ccccc2)c1 + [H]	444.8
amino	Nc1cncc(Cc2ccccc2)c1	Nc1[c]ncc(Cc2ccccc2)c1 + [H]	445.3
vinyl	C=Cc1cncc(Cc2ccccc2)c1	C=Cc1[c]ncc(Cc2ccccc2)c1 + [H]	445.7
isopropyl	CC(C)c1cncc(Cc2ccccc2)c1	CC(C)c1[c]ncc(Cc2ccccc2)c1 + [H]	446.0
methylthio	CSc1cncc(Cc2ccccc2)c1	CSc1[c]ncc(Cc2ccccc2)c1 + [H]	446.1
aminomethyl	NCc1cncc(Cc2ccccc2)c1	NCc1[c]ncc(Cc2ccccc2)c1 + [H]	446.6
hydroxymethyl	OCc1cncc(Cc2ccccc2)c1	OCc1[c]ncc(Cc2ccccc2)c1 + [H]	446.8
methyl	Cc1cncc(Cc2ccccc2)c1	Cc1[c]ncc(Cc2ccccc2)c1 + [H]	447.1
ethyl	CCc1cncc(Cc2ccccc2)c1	CCc1[c]ncc(Cc2ccccc2)c1 + [H]	447.2
mercapto	Sc1cncc(Cc2ccccc2)c1	Sc1[c]ncc(Cc2ccccc2)c1 + [H]	448.4
cyclopropyl	c1ccc(Cc2cncc(C3CC3)c2)cc1	[c]1ncc(Cc2ccccc2)cc1C1CC1 + [H]	448.6
H	3-benzylpyridine, c1ccc(Cc2cccnc2)cc1	[c]1ccc(Cc2ccccc2)cn1 + [H]	449.4
formyl	O=Cc1cncc(Cc2ccccc2)c1	O=Cc1[c]ncc(Cc2ccccc2)c1 + [H]	449.5
trifluoromethyl	FC(F)(F)c1cncc(Cc2ccccc2)c1	FC(F)(F)c1[c]ncc(Cc2ccccc2)c1 + [H]	452.4
acetoxy	CC(=O)Oc1cncc(Cc2ccccc2)c1	CC(=O)Oc1[c]ncc(Cc2ccccc2)c1 + [H]	452.5
fluoro	Fc1cncc(Cc2ccccc2)c1	Fc1[c]ncc(Cc2ccccc2)c1 + [H]	452.9
methoxycarbonyl	COC(=O)c1cncc(Cc2ccccc2)c1	COC(=O)c1[c]ncc(Cc2ccccc2)c1 + [H]	453.0
ethynyl	C#Cc1cncc(Cc2ccccc2)c1	C#Cc1[c]ncc(Cc2ccccc2)c1 + [H]	453.3
carboxy	O=C(O)c1cncc(Cc2ccccc2)c1	O=C(O)c1[c]ncc(Cc2ccccc2)c1 + [H]	453.5
chloro	Clc1cncc(Cc2ccccc2)c1	Clc1[c]ncc(Cc2ccccc2)c1 + [H]	454.5
methylsulfonyl	CS(=O)(=O)c1cncc(Cc2ccccc2)c1	CS(=O)(=O)c1[c]ncc(Cc2ccccc2)c1 + [H]	454.6
bromo	Brc1cncc(Cc2ccccc2)c1	Brc1[c]ncc(Cc2ccccc2)c1 + [H]	454.7
cyano	N#Cc1cncc(Cc2ccccc2)c1	N#Cc1[c]ncc(Cc2ccccc2)c1 + [H]	454.9
nitro	O=[N+]([O-])c1cncc(Cc2ccccc2)c1	O=[N+]([O-])c1[c]ncc(Cc2ccccc2)c1 + [H]	457.7